Conformers (computed, gas phase, atoms numbered as in the SMILES, hydrogens last, ±0.4 kJ/mol)

O=C(Cc1ccc(F)cc1)OCc1ccncc1

| conformer | shape | relative energy (kJ/mol) |
| --- | --- | --- |
| 1 | O1-C2-C3-C4 -98°; C2-C3-C4-C5 -109°; O1-C2-O11-C12 13°; C2-O11-C12-C13 73°; O11-C12-C13-C14 -134° | 0.0 |
| 2 | O1-C2-C3-C4 -99°; C2-C3-C4-C5 -114°; O1-C2-O11-C12 17°; C2-O11-C12-C13 73°; O11-C12-C13-C14 62° | 0.5 |
| 3 | O1-C2-C3-C4 -89°; C2-C3-C4-C5 98°; O1-C2-O11-C12 9°; C2-O11-C12-C13 94°; O11-C12-C13-C14 104° | 3.3 |
| 4 | O1-C2-C3-C4 112°; C2-C3-C4-C5 -83°; O1-C2-O11-C12 -4°; C2-O11-C12-C13 -158°; O11-C12-C13-C14 36° | 4.5 |
| 5 | O1-C2-C3-C4 108°; C2-C3-C4-C5 -89°; O1-C2-O11-C12 -3°; C2-O11-C12-C13 -167°; O11-C12-C13-C14 43° | 4.7 |

O[C@@H]1CO[C@@H](C(F)(F)F)c2[nH]ncc21

| conformer | shape | relative energy (kJ/mol) |
| --- | --- | --- |
| 1 | H15-O1-C2-C3 76°; O4-C5-C6-F7 -60° | 0.0 |
| 2 | H15-O1-C2-C3 -81°; O4-C5-C6-F7 -178° | 3.4 |

O[C@@H]1CO[C@H](C(F)(F)F)c2[nH]ncc21

| conformer | shape | relative energy (kJ/mol) |
| --- | --- | --- |
| 1 | H15-O1-C2-C3 68°; O4-C5-C6-F7 179° | 0.0 |
| 2 | H15-O1-C2-C3 73°; O4-C5-C6-F7 -66° | 6.4 |
| 3 | H15-O1-C2-C3 -79°; O4-C5-C6-F7 175° | 10.7 |
| 4 | H15-O1-C2-C3 -173°; O4-C5-C6-F7 175° | 12.1 |

CC(=O)/C(Cc1ccc(C)cc1)=N/O

| conformer | shape | relative energy (kJ/mol) |
| --- | --- | --- |
| 1 | C1-C2-C4-C5 -175°; C2-C4-C5-C6 88°; C4-C5-C6-C7 91°; C4-N13-O14-H27 -179° | 0.0 |
| 2 | C1-C2-C4-C5 -177°; C2-C4-C5-C6 87°; C4-C5-C6-C7 91°; C4-N13-O14-H27 -179° | 0.0 |
| 3 | C1-C2-C4-C5 -176°; C2-C4-C5-C6 89°; C4-C5-C6-C7 96°; C4-N13-O14-H27 -179° | 0.0 |
| 4 | C1-C2-C4-C5 -177°; C2-C4-C5-C6 90°; C4-C5-C6-C7 -83°; C4-N13-O14-H27 -179° | 0.1 |

CC(=O)/C(Cc1ccc(C)cc1)=N\O

| conformer | shape | relative energy (kJ/mol) |
| --- | --- | --- |
| 1 | C1-C2-C4-C5 112°; C2-C4-C5-C6 -61°; C4-C5-C6-C7 98°; C4-N13-O14-H27 -178° | 0.0 |
| 2 | C1-C2-C4-C5 -113°; C2-C4-C5-C6 61°; C4-C5-C6-C7 76°; C4-N13-O14-H27 178° | 0.1 |
| 3 | C1-C2-C4-C5 -130°; C2-C4-C5-C6 66°; C4-C5-C6-C7 70°; C4-N13-O14-H27 178° | 1.2 |

CS(=O)(=O)CC(=O)NC[C@@H]1CO1

| conformer | shape | relative energy (kJ/mol) |
| --- | --- | --- |
| 1 | C1-S2-C5-C6 55°; S2-C5-C6-O7 -119°; C5-C6-N8-C9 -170°; C6-N8-C9-C10 95°; N8-C9-C10-C11 30°; hydrogen bond N8-H···O3 2.16 Å | 0.0 |
| 2 | C1-S2-C5-C6 -68°; S2-C5-C6-O7 76°; C5-C6-N8-C9 171°; C6-N8-C9-C10 -125°; N8-C9-C10-C11 32° | 2.2 |
| 3 | C1-S2-C5-C6 -54°; S2-C5-C6-O7 123°; C5-C6-N8-C9 167°; C6-N8-C9-C10 -103°; N8-C9-C10-C11 135°; hydrogen bond N8-H···O4 2.09 Å | 6.8 |
| 4 | C1-S2-C5-C6 -56°; S2-C5-C6-O7 130°; C5-C6-N8-C9 -178°; C6-N8-C9-C10 117°; N8-C9-C10-C11 141°; hydrogen bond N8-H···O4 2.10 Å | 10.3 |
| 5 | C1-S2-C5-C6 -66°; S2-C5-C6-O7 79°; C5-C6-N8-C9 177°; C6-N8-C9-C10 92°; N8-C9-C10-C11 143° | 12.3 |